Reaction enthalpies from bond strengths (calculated, isolated molecules, 298.15 K, bond dissociation enthalpies in kJ/mol, from a machine-learned potential, ±2 kJ/mol)

Cn1ccc(=O)cc1 + CCl → CCn1ccc(=O)cc1 + Cl; broken C-H in Cn1ccc(=O)cc1 389, C-Cl in CCl 350; formed C-C in CCn1ccc(=O)cc1 349, H-Cl in Cl 431; ΔH 739 - 780 = -41 kJ/mol